# Computed enthalpies of homolysis (gas phase, 298.15 K, some bonds left out, machine-learned potential, ±0.5 kcal/mol)

## COC1CN(S)CCO1

| bond | radicals formed | enthalpy of homolysis (kcal/mol) |
| --- | --- | --- |
| C-O | [CH3] (methyl radical) + [O]C1CN(S)CCO1 | 80.9 |
| C-O | C[O] (methoxy radical) + SN1C[CH]OCC1 | 87.6 |
| N-S | COC1C[N]CCO1 + [SH] (sulfanyl radical) | 59.8 |
| C-H | [CH2]OC1CN(S)CCO1 + [H] (hydrogen atom) | 95.2 |
| C-H | CO[C]1CN(S)CCO1 + [H] (hydrogen atom) | 94.0 |
| S-H | COC1CN([S])CCO1 + [H] (hydrogen atom) | 68.1 |
| C-H | COC1CN(S)[CH]CO1 + [H] (hydrogen atom) | 92.0 |
| C-H | COC1CN(S)C[CH]O1 + [H] (hydrogen atom) | 94.8 |

## COC1CNCCO1

| bond | radicals formed | enthalpy of homolysis (kcal/mol) |
| --- | --- | --- |
| C-O | [CH3] (methyl radical) + [O]C1CNCCO1 | 80.8 |
| C-O | C[O] (methoxy radical) + [CH]1CNCCO1 | 90.6 |
| C-H | [CH2]OC1CNCCO1 + [H] (hydrogen atom) | 95.8 |
| C-H | CO[C]1CNCCO1 + [H] (hydrogen atom) | 95.2 |
| N-H | COC1C[N]CCO1 + [H] (hydrogen atom) | 94.8 |
| C-H | COC1CN[CH]CO1 + [H] (hydrogen atom) | 94.9 |
| C-H | COC1CNC[CH]O1 + [H] (hydrogen atom) | 95.8 |

## CON1CCOC(C)C1

| bond | radicals formed | enthalpy of homolysis (kcal/mol) |
| --- | --- | --- |
| C-O | [CH3] (methyl radical) + CC1CN([O])CCO1 | 54.7 |
| N-O | C[O] (methoxy radical) + CC1C[N]CCO1 | 55.0 |
| C-C | CON1C[CH]OCC1 + [CH3] (methyl radical) | 89.7 |
| C-H | [CH2]ON1CCOC(C)C1 + [H] (hydrogen atom) | 96.6 |
| C-H | CON1[CH]COC(C)C1 + [H] (hydrogen atom) | 96.2 |
| C-H | CON1C[CH]OC(C)C1 + [H] (hydrogen atom) | 97.1 |
| C-H | CON1CCO[C](C)C1 + [H] (hydrogen atom) | 96.0 |
| C-H | [CH2]C1CN(OC)CCO1 + [H] (hydrogen atom) | 102.9 |
| C-H | CON1[CH]C(C)OCC1 + [H] (hydrogen atom) | 96.3 |

## CON1CCOC(F)C1

| bond | radicals formed | enthalpy of homolysis (kcal/mol) |
| --- | --- | --- |
| C-O | [CH3] (methyl radical) + [O]N1CCOC(F)C1 | 55.2 |
| N-O | C[O] (methoxy radical) + FC1C[N]CCO1 | 55.1 |
| C-F | CON1C[CH]OCC1 + [F] (fluorine atom) | 117.3 |
| C-H | [CH2]ON1CCOC(F)C1 + [H] (hydrogen atom) | 96.9 |
| C-H | CON1[CH]COC(F)C1 + [H] (hydrogen atom) | 96.2 |
| C-H | CON1C[CH]OC(F)C1 + [H] (hydrogen atom) | 98.9 |
| C-H | CON1CCO[C](F)C1 + [H] (hydrogen atom) | 100.1 |
| C-H | CON1[CH]C(F)OCC1 + [H] (hydrogen atom) | 94.5 |

## CON1CCOC(O)C1

| bond | radicals formed | enthalpy of homolysis (kcal/mol) |
| --- | --- | --- |
| C-O | [CH3] (methyl radical) + [O]N1CCOC(O)C1 | 53.8 |
| N-O | C[O] (methoxy radical) + OC1C[N]CCO1 | 55.7 |
| C-O | CON1C[CH]OCC1 + [OH] (hydroxyl radical) | 99.6 |
| C-H | [CH2]ON1CCOC(O)C1 + [H] (hydrogen atom) | 96.9 |
| C-H | CON1[CH]COC(O)C1 + [H] (hydrogen atom) | 97.0 |
| C-H | CON1C[CH]OC(O)C1 + [H] (hydrogen atom) | 96.7 |
| C-H | CON1CCO[C](O)C1 + [H] (hydrogen atom) | 95.4 |
| O-H | CON1CCOC([O])C1 + [H] (hydrogen atom) | 104.2 |
| C-H | CON1[CH]C(O)OCC1 + [H] (hydrogen atom) | 96.3 |

## CON1CCOCC1

| bond | radicals formed | enthalpy of homolysis (kcal/mol) |
| --- | --- | --- |
| C-O | [CH3] (methyl radical) + [O]N1CCOCC1 | 54.9 |
| N-O | C[O] (methoxy radical) + C1COCC[N]1 | 55.1 |
| C-H | [CH2]ON1CCOCC1 + [H] (hydrogen atom) | 96.6 |
| C-H | CON1[CH]COCC1 + [H] (hydrogen atom) | 96.3 |
| C-H | CON1C[CH]OCC1 + [H] (hydrogen atom) | 97.1 |

## CSC1CN(F)CCO1

| bond | radicals formed | enthalpy of homolysis (kcal/mol) |
| --- | --- | --- |
| C-S | [CH3] (methyl radical) + FN1CCOC([S])C1 | 74.4 |
| C-S | C[S] + FN1C[CH]OCC1 | 71.2 |
| F-N | CSC1C[N]CCO1 + [F] (fluorine atom) | 70.8 |
| C-H | [CH2]SC1CN(F)CCO1 + [H] (hydrogen atom) | 94.6 |
| C-H | CS[C]1CN(F)CCO1 + [H] (hydrogen atom) | 93.2 |
| C-H | CSC1CN(F)C[CH]O1 + [H] (hydrogen atom) | 97.9 |

## CSC1CN(N)CCO1

| bond | radicals formed | enthalpy of homolysis (kcal/mol) |
| --- | --- | --- |
| C-S | [CH3] (methyl radical) + NN1CCOC([S])C1 | 74.1 |
| C-S | C[S] + NN1C[CH]OCC1 | 71.3 |
| N-N | CSC1C[N]CCO1 + [NH2] (amino radical) | 63.8 |
| C-H | [CH2]SC1CN(N)CCO1 + [H] (hydrogen atom) | 94.2 |
| C-H | CS[C]1CN(N)CCO1 + [H] (hydrogen atom) | 92.4 |
| C-H | CSC1[CH]N(N)CCO1 + [H] (hydrogen atom) | 91.9 |
| N-H | CSC1CN([NH])CCO1 + [H] (hydrogen atom) | 82.1 |
| C-H | CSC1CN(N)[CH]CO1 + [H] (hydrogen atom) | 93.7 |
| C-H | CSC1CN(N)C[CH]O1 + [H] (hydrogen atom) | 97.7 |